# Reaction enthalpies from bond strengths (computed, gas phase, 298.15 K, bond dissociation enthalpies in kcal/mol, machine-learned potential, ±0.5 kcal/mol)

NCC1CC(N)OC1=O + BrBr (bromine) -> NCC1CC(Br)OC1=O + NBr; broken C-N in NCC1CC(N)OC1=O 92.2, Br-Br in BrBr (bromine) 46.0; formed C-Br in NCC1CC(Br)OC1=O 69.3, N-Br in NBr 52.1; ΔH 138.2 - 121.4 = 16.8 kcal/mol

COc1cc(C)on1 + O (water) -> COc1cc(O)on1 + C (methane); broken C-C in COc1cc(C)on1 112.4, O-H in O (water) 118.6; formed C-O in COc1cc(O)on1 119.1, C-H in C (methane) 104.7; ΔH 231.0 - 223.8 = 7.2 kcal/mol